**Bond strengths, computed (gas phase, 298.15 K, ±0.5 kcal/mol)**

C#CCNC(=O)CN:

| bond | radicals formed | bond dissociation enthalpy (kcal/mol) |
| --- | --- | --- |
| C-C | [C]#C + [CH2]NC(=O)CN | 115.5 |
| C-N | C#C[CH2] + [NH]C(=O)CN | 83.8 |
| C-N | C#CC[NH] + NC[C]=O | 97.4 |
| C-C | C#CCN[C]=O + [CH2]N | 82.7 |
| C-N | C#CCNC([CH2])=O + [NH2] | 84.0 |
| C-H | [C]#CCNC(=O)CN + [H] | 133.3 |
| C-H | C#C[CH]NC(=O)CN + [H] | 81.5 |
| N-H | C#CC[N]C(=O)CN + [H] | 109.7 |
| C-H | C#CCNC(=O)[CH]N + [H] | 84.9 |
| N-H | C#CCNC(=O)C[NH] + [H] | 99.8 |

C=C(C)C(N)C(=O)NCCC#N:

| bond | radicals formed | bond dissociation enthalpy (kcal/mol) |
| --- | --- | --- |
| C-C | C=[C]C(N)C(=O)NCCC#N + [CH3] | 101.9 |
| C-C | C=[C]C + N#CCCNC(=O)[CH]N | 81.8 |
| C-N | C=C(C)[CH]C(=O)NCCC#N + [NH2] | 73.4 |
| C-C | C=C(C)[CH]N + N#CCCN[C]=O | 71.6 |
| C-N | C=C(C)C(N)[C]=O + N#CCC[NH] | 100.3 |
| C-N | C=C(C)C(N)C([NH])=O + [CH2]CC#N | 100.8 |
| C-C | [CH2]NC(=O)C(N)C(=C)C + [CH2]C#N | 77.7 |
| C-C | [CH2]CNC(=O)C(N)C(=C)C + [C]#N | 122.8 |
| C-H | [CH]=C(C)C(N)C(=O)NCCC#N + [H] | 112.3 |
| C-H | [CH2]C(=C)C(N)C(=O)NCCC#N + [H] | 89.1 |
| C-H | C=C(C)[C](N)C(=O)NCCC#N + [H] | 76.8 |
| N-H | C=C(C)C([NH])C(=O)NCCC#N + [H] | 101.3 |
| N-H | C=C(C)C(N)C(=O)[N]CCC#N + [H] | 111.5 |
| C-H | C=C(C)C(N)C(=O)N[CH]CC#N + [H] | 96.2 |
| C-H | C=C(C)C(N)C(=O)NC[CH]C#N + [H] | 95.7 |

C=C(C)C(N)C(=O)NCCO:

| bond | radicals formed | bond dissociation enthalpy (kcal/mol) |
| --- | --- | --- |
| C-C | C=[C]C(N)C(=O)NCCO + [CH3] | 102.1 |
| C-C | C=[C]C + N[CH]C(=O)NCCO | 86.4 |
| C-N | C=C(C)[CH]C(=O)NCCO + [NH2] | 74.5 |
| C-C | C=C(C)[CH]N + O=[C]NCCO | 71.1 |
| C-N | C=C(C)C(N)[C]=O + [NH]CCO | 99.5 |
| C-N | C=C(C)C(N)C([NH])=O + [CH2]CO | 101.0 |
| C-C | [CH2]NC(=O)C(N)C(=C)C + [CH2]O | 82.1 |
| C-O | [CH2]CNC(=O)C(N)C(=C)C + [OH] | 97.0 |
| C-H | [CH]=C(C)C(N)C(=O)NCCO + [H] | 113.2 |
| C-H | [CH2]C(=C)C(N)C(=O)NCCO + [H] | 90.5 |
| C-H | C=C(C)[C](N)C(=O)NCCO + [H] | 81.1 |
| N-H | C=C(C)C([NH])C(=O)NCCO + [H] | 101.7 |
| N-H | C=C(C)C(N)C(=O)[N]CCO + [H] | 111.1 |
| C-H | C=C(C)C(N)C(=O)N[CH]CO + [H] | 95.3 |
| C-H | C=C(C)C(N)C(=O)NC[CH]O + [H] | 94.5 |
| O-H | C=C(C)C(N)C(=O)NCC[O] + [H] | 106.4 |

C=C(C)C(N)C(=O)NCc1ccc(Cl)cc1:

| bond | radicals formed | bond dissociation enthalpy (kcal/mol) |
| --- | --- | --- |
| C-C | C=[C]C(N)C(=O)NCc1ccc(Cl)cc1 + [CH3] | 101.0 |
| C-C | C=[C]C + N[CH]C(=O)NCc1ccc(Cl)cc1 | 86.1 |
| C-N | C=C(C)[CH]C(=O)NCc1ccc(Cl)cc1 + [NH2] | 75.3 |
| C-C | C=C(C)[CH]N + O=[C]NCc1ccc(Cl)cc1 | 70.4 |
| C-N | C=C(C)C(N)[C]=O + [NH]Cc1ccc(Cl)cc1 | 99.4 |
| C-N | C=C(C)C(N)C([NH])=O + [CH2]c1ccc(Cl)cc1 | 85.9 |
| C-C | [CH2]NC(=O)C(N)C(=C)C + Clc1cc[c]cc1 | 96.5 |
| C-Cl | C=C(C)C(N)C(=O)NCc1cc[c]cc1 + [Cl] | 96.7 |
| C-H | [CH]=C(C)C(N)C(=O)NCc1ccc(Cl)cc1 + [H] | 112.3 |
| C-H | [CH2]C(=C)C(N)C(=O)NCc1ccc(Cl)cc1 + [H] | 88.8 |
| C-H | C=C(C)[C](N)C(=O)NCc1ccc(Cl)cc1 + [H] | 77.0 |
| N-H | C=C(C)C([NH])C(=O)NCc1ccc(Cl)cc1 + [H] | 100.7 |
| N-H | C=C(C)C(N)C(=O)[N]Cc1ccc(Cl)cc1 + [H] | 108.8 |
| C-H | C=C(C)C(N)C(=O)N[CH]c1ccc(Cl)cc1 + [H] | 81.5 |
| C-H | C=C(C)C(N)C(=O)NCc1[c]cc(Cl)cc1 + [H] | 113.4 |
| C-H | C=C(C)C(N)C(=O)NCc1c[c]c(Cl)cc1 + [H] | 114.3 |

C=C(C)CNC(=O)C(N)C(C)(C)C:

| bond | radicals formed | bond dissociation enthalpy (kcal/mol) |
| --- | --- | --- |
| C-C | C=[C]CNC(=O)C(N)C(C)(C)C + [CH3] | 100.7 |
| C-C | C=[C]C + [CH2]NC(=O)C(N)C(C)(C)C | 91.3 |
| C-N | [CH2]C(=C)C + CC(C)(C)C(N)C([NH])=O | 83.8 |
| C-N | C=C(C)C[NH] + CC(C)(C)C(N)[C]=O | 97.2 |
| C-C | C=C(C)CN[C]=O + CC(C)(C)[CH]N | 81.4 |
| C-N | C=C(C)CNC(=O)[CH]C(C)(C)C + [NH2] | 81.8 |
| C-C | C=C(C)CNC(=O)[CH]N + C[C](C)C | 73.3 |
| C-C | C=C(C)CNC(=O)C(N)[C](C)C + [CH3] | 84.6 |
| C-H | [CH]=C(C)CNC(=O)C(N)C(C)(C)C + [H] | 111.9 |
| C-H | [CH2]C(=C)CNC(=O)C(N)C(C)(C)C + [H] | 88.4 |
| C-H | C=C(C)[CH]NC(=O)C(N)C(C)(C)C + [H] | 80.5 |
| N-H | C=C(C)C[N]C(=O)C(N)C(C)(C)C + [H] | 109.3 |
| C-H | C=C(C)CNC(=O)[C](N)C(C)(C)C + [H] | 85.8 |
| N-H | C=C(C)CNC(=O)C([NH])C(C)(C)C + [H] | 99.6 |
| C-H | [CH2]C(C)(C)C(N)C(=O)NCC(=C)C + [H] | 101.1 |

C=CC(N)C(=O)NCBr:

| bond | radicals formed | bond dissociation enthalpy (kcal/mol) |
| --- | --- | --- |
| C-C | [CH]=C + N[CH]C(=O)NCBr | 87.6 |
| C-N | C=C[CH]C(=O)NCBr + [NH2] | 70.1 |
| C-C | C=C[CH]N + O=[C]NCBr | 69.3 |
| C-N | C=CC(N)[C]=O + [NH]CBr | 98.4 |
| C-N | C=CC(N)C([NH])=O + [CH2]Br | 99.1 |
| C-Br | [CH2]NC(=O)C(N)C=C + [Br] | 64.2 |
| C-H | [CH]=CC(N)C(=O)NCBr + [H] | 110.8 |
| C-H | C=[C]C(N)C(=O)NCBr + [H] | 109.7 |
| C-H | C=C[C](N)C(=O)NCBr + [H] | 72.7 |
| N-H | C=CC([NH])C(=O)NCBr + [H] | 101.5 |
| N-H | C=CC(N)C(=O)[N]CBr + [H] | 112.6 |
| C-H | C=CC(N)C(=O)N[CH]Br + [H] | 95.8 |

C=CC(N)C(=O)NCC:

| bond | radicals formed | bond dissociation enthalpy (kcal/mol) |
| --- | --- | --- |
| C-C | [CH]=C + CCNC(=O)[CH]N | 88.4 |
| C-N | C=C[CH]C(=O)NCC + [NH2] | 70.1 |
| C-C | C=C[CH]N + CCN[C]=O | 67.4 |
| C-N | C=CC(N)[C]=O + CC[NH] | 98.3 |
| C-N | C=CC(N)C([NH])=O + [CH2]C | 98.7 |
| C-C | [CH2]NC(=O)C(N)C=C + [CH3] | 83.2 |
| C-H | [CH]=CC(N)C(=O)NCC + [H] | 110.5 |
| C-H | C=[C]C(N)C(=O)NCC + [H] | 109.3 |
| C-H | C=C[C](N)C(=O)NCC + [H] | 75.3 |
| N-H | C=CC([NH])C(=O)NCC + [H] | 101.1 |
| N-H | C=CC(N)C(=O)[N]CC + [H] | 109.6 |
| C-H | C=CC(N)C(=O)N[CH]C + [H] | 92.8 |
| C-H | [CH2]CNC(=O)C(N)C=C + [H] | 102.2 |

C=CC(N)C(=O)NCC#N:

| bond | radicals formed | bond dissociation enthalpy (kcal/mol) |
| --- | --- | --- |
| C-C | [CH]=C + N#CCNC(=O)[CH]N | 87.6 |
| C-N | C=C[CH]C(=O)NCC#N + [NH2] | 72.3 |
| C-C | C=C[CH]N + N#CCN[C]=O | 69.4 |
| C-N | C=CC(N)[C]=O + N#CC[NH] | 98.6 |
| C-N | C=CC(N)C([NH])=O + [CH2]C#N | 88.5 |
| C-C | [CH2]NC(=O)C(N)C=C + [C]#N | 110.1 |
| C-H | [CH]=CC(N)C(=O)NCC#N + [H] | 110.6 |
| C-H | C=[C]C(N)C(=O)NCC#N + [H] | 110.4 |
| C-H | C=C[C](N)C(=O)NCC#N + [H] | 75.3 |
| N-H | C=CC([NH])C(=O)NCC#N + [H] | 101.5 |
| N-H | C=CC(N)C(=O)[N]CC#N + [H] | 111.5 |
| C-H | C=CC(N)C(=O)N[CH]C#N + [H] | 84.5 |